## Calculated bonds broken and formed (gas phase, 298.15 K, bond dissociation enthalpies in kJ/mol, machine-learned potential, ±2 kJ/mol)

CC(=O)CC(C)=S + O (water) → CC(=O)CO + CC=S; broken C-C in CC(=O)CC(C)=S 327, O-H in O (water) 496; formed C-O in CC(=O)CO 378, C-H in CC=S 383; ΔH 823 - 761 = 62 kJ/mol

NCC(=O)NCCF + CCl (chloromethane) → C (methane) + NCC(=O)NC(Cl)CF; broken H-C in NCC(=O)NCCF 389, C-Cl in CCl (chloromethane) 350; formed H-C in C (methane) 438, C-Cl in NCC(=O)NC(Cl)CF 323; ΔH 739 - 761 = -22 kJ/mol